## Binding of pairs of molecules (calculated, gas phase, best geometry found, against the relaxed molecules far apart, ±0.004 eV)

pair: energy gained on contact (eV)
- Nc1ccccc1 (aniline) with Oc1ccccn1 (2-hydroxypyridine): 0.434